Conformers (computed, isolated molecules, atoms numbered as in the SMILES, hydrogens last, machine-learned potential, ±0.1 kcal/mol):

C[C@@H](CS(=O)(=O)[C@@H]1NCCC[C@@H]1N)c1cc2ccccc2o1:

conformer: shape | relative energy (kcal/mol)
1: C1-C2-C3-S4 -162°; C2-C3-S4-O5 145°; C3-S4-C7-N8 39°; C11-C12-N13-H38 155°; C1-C2-C14-C15 123°; S4 on C7 equatorial; N13 on C12 axial | 0.00
2: C1-C2-C3-S4 -69°; C2-C3-S4-O5 89°; C3-S4-C7-N8 52°; C11-C12-N13-H38 -82°; C1-C2-C14-C15 116°; S4 on C7 equatorial; N13 on C12 axial | 0.06
3: C1-C2-C3-S4 -71°; C2-C3-S4-O5 82°; C3-S4-C7-N8 -159°; C11-C12-N13-H38 -71°; C1-C2-C14-C15 -4°; S4 on C7 equatorial; N13 on C12 axial; hydrogen bond N13-H···O6 2.22 Å | 0.50
4: C1-C2-C3-S4 -66°; C2-C3-S4-O5 -24°; C3-S4-C7-N8 -142°; C11-C12-N13-H38 -63°; C1-C2-C14-C15 118°; S4 on C7 axial; N13 on C12 equatorial | 0.66
5: C1-C2-C3-S4 -156°; C2-C3-S4-O5 179°; C3-S4-C7-N8 -68°; C11-C12-N13-H38 -81°; C1-C2-C14-C15 -66°; S4 on C7 equatorial; N13 on C12 axial | 0.91

C[C@@H](CS(=O)(=O)[C@H]1NCCC[C@@H]1N)c1cc2ccccc2o1:

1: C1-C2-C3-S4 -69°; C2-C3-S4-O5 -48°; C3-S4-C7-N8 66°; C11-C12-N13-H38 176°; C1-C2-C14-C15 -6°; S4 on C7 equatorial; N13 on C12 equatorial; hydrogen bond N13-H···O6 2.14 Å | 0.00
2: C1-C2-C3-S4 -80°; C2-C3-S4-O5 22°; C3-S4-C7-N8 67°; C11-C12-N13-H38 178°; C1-C2-C14-C15 120°; S4 on C7 equatorial; N13 on C12 equatorial; hydrogen bond N13-H···O6 2.14 Å | 1.53
3: C1-C2-C3-S4 72°; C2-C3-S4-O5 -164°; C3-S4-C7-N8 64°; C11-C12-N13-H38 -179°; C1-C2-C14-C15 -20° | 2.44
4: C1-C2-C3-S4 -166°; C2-C3-S4-O5 -176°; C3-S4-C7-N8 64°; C11-C12-N13-H38 177°; C1-C2-C14-C15 -69°; S4 on C7 equatorial; N13 on C12 equatorial; hydrogen bond N13-H···O6 2.14 Å | 2.73
5: C1-C2-C3-S4 -66°; C2-C3-S4-O5 -21°; C3-S4-C7-N8 57°; C11-C12-N13-H38 175°; C1-C2-C14-C15 122°; S4 on C7 axial; N13 on C12 axial | 4.74

C[C@@H](CS(=O)(=O)N[C@@H]1CCCNNC1)[C@@H]1CCc2[nH]cnc21:

1: C1-C2-C3-S4 -84°; C2-C3-S4-O5 -178°; C3-S4-N7-C8 -87°; S4-N7-C8-C9 -75°; C1-C2-C15-C16 -64° | 0.00
2: C1-C2-C3-S4 -76°; C2-C3-S4-O5 -178°; C3-S4-N7-C8 -91°; S4-N7-C8-C9 -85°; C1-C2-C15-C16 59° | 2.44
3: C1-C2-C3-S4 -155°; C2-C3-S4-O5 -69°; C3-S4-N7-C8 -98°; S4-N7-C8-C9 -94°; C1-C2-C15-C16 61° | 2.52
4: C1-C2-C3-S4 -76°; C2-C3-S4-O5 73°; C3-S4-N7-C8 92°; S4-N7-C8-C9 -148°; C1-C2-C15-C16 56° | 2.84
5: C1-C2-C3-S4 -77°; C2-C3-S4-O5 -169°; C3-S4-N7-C8 105°; S4-N7-C8-C9 -154°; C1-C2-C15-C16 179° | 3.07

C[C@@H](CS(=O)(=O)N[C@H]1CCCNNC1)[C@@H]1CCc2[nH]cnc21:

1: C1-C2-C3-S4 -80°; C2-C3-S4-O5 52°; C3-S4-N7-C8 -90°; S4-N7-C8-C9 149°; C1-C2-C15-C16 -62° | 0.00
2: C1-C2-C3-S4 -105°; C2-C3-S4-O5 169°; C3-S4-N7-C8 -95°; S4-N7-C8-C9 68°; C1-C2-C15-C16 -68°; hydrogen bond N7-H···N21 2.27 Å | 0.18
3: C1-C2-C3-S4 -74°; C2-C3-S4-O5 67°; C3-S4-N7-C8 -66°; S4-N7-C8-C9 108°; C1-C2-C15-C16 56° | 1.49
4: C1-C2-C3-S4 -156°; C2-C3-S4-O5 -71°; C3-S4-N7-C8 -95°; S4-N7-C8-C9 144°; C1-C2-C15-C16 68° | 1.90
5: C1-C2-C3-S4 -173°; C2-C3-S4-O5 158°; C3-S4-N7-C8 84°; S4-N7-C8-C9 -49°; C1-C2-C15-C16 -75°; hydrogen bond N7-H···N21 1.98 Å | 2.98

C[C@@H](CS(=O)(=O)N[C@@H]1CO[C@@H]2CCCCC[C@@H]2C1)c1ccc[nH]1:

1: C1-C2-C3-S4 -142°; C2-C3-S4-O5 -46°; C3-S4-N7-C8 89°; S4-N7-C8-C9 -150°; C1-C2-C19-C20 -4°; N7 on C8 equatorial; C12 on C11 axial; C16 on C17 equatorial; hydrogen bond N23-H···O5 2.00 Å | 0.00
2: C1-C2-C3-S4 -142°; C2-C3-S4-O5 -68°; C3-S4-N7-C8 -104°; S4-N7-C8-C9 -78°; C1-C2-C19-C20 1°; hydrogen bond N23-H···O5 1.98 Å | 2.11
3: C1-C2-C3-S4 -141°; C2-C3-S4-O5 64°; C3-S4-N7-C8 -98°; S4-N7-C8-C9 -82°; C1-C2-C19-C20 -1°; N7 on C8 equatorial; C12 on C11 axial; C16 on C17 equatorial; hydrogen bond N23-H···O6 2.00 Å | 2.27
4: C1-C2-C3-S4 -64°; C2-C3-S4-O5 -34°; C3-S4-N7-C8 94°; S4-N7-C8-C9 -164°; C1-C2-C19-C20 131°; N7 on C8 axial; C12 on C11 equatorial; C16 on C17 axial | 2.65
5: C1-C2-C3-S4 -176°; C2-C3-S4-O5 53°; C3-S4-N7-C8 120°; S4-N7-C8-C9 -168°; C1-C2-C19-C20 114°; N7 on C8 axial; C12 on C11 equatorial; C16 on C17 axial | 3.54

C[C@@H](CS(=O)(=O)c1cccnn1)c1ncon1:

1: C1-C2-C3-S4 -178°; C2-C3-S4-O5 168°; C3-S4-C7-C8 -128°; C1-C2-C13-N14 -61° | 0.00
2: C1-C2-C3-S4 -178°; C2-C3-S4-O5 169°; C3-S4-C7-C8 -131°; C1-C2-C13-N14 -63° | 0.00
3: C1-C2-C3-S4 -148°; C2-C3-S4-O5 50°; C3-S4-C7-C8 -107°; C1-C2-C13-N14 70° | 0.90
4: C1-C2-C3-S4 -85°; C2-C3-S4-O5 44°; C3-S4-C7-C8 139°; C1-C2-C13-N14 -70° | 1.36
5: C1-C2-C3-S4 61°; C2-C3-S4-O5 35°; C3-S4-C7-C8 143°; C1-C2-C13-N14 -173° | 1.59